# Electron affinities of radicals (calculated, gas phase, 298.15 K, ±0.5 kcal/mol)

| radical | anion | electron affinity (kcal/mol) |
| --- | --- | --- |
| CC(C)(C)COCC[NH] | CC(C)(C)COCC[NH-] | 21.3 |
| [CH2]C(=O)OC(O)Cl | [CH2-]C(=O)OC(O)Cl | 61.6 |